Conformers, computed (gas phase, atoms numbered as in the SMILES, hydrogens last, ±0.1 kcal/mol)

Nc1ccc(/C=C/c2cccc(CCl)c2)cc1

| conformer | shape | energy above the lowest (kcal/mol) |
| --- | --- | --- |
| 1 | H18-N1-C2-C3 -157°; C4-C5-C6-C7 -2°; C6-C7-C8-C9 170°; C11-C12-C13-Cl14 -94° | 0.00 |
| 2 | H18-N1-C2-C3 -25°; C4-C5-C6-C7 -173°; C6-C7-C8-C9 -169°; C11-C12-C13-Cl14 -80° | 0.01 |
| 3 | H18-N1-C2-C3 26°; C4-C5-C6-C7 -165°; C6-C7-C8-C9 19°; C11-C12-C13-Cl14 95° | 0.08 |

O=CC1(C=O)c2nonc2O[C@H]1S

| conformer | shape | energy above the lowest (kcal/mol) |
| --- | --- | --- |
| 1 | O1-C2-C3-C4 9°; C2-C3-C4-O5 -120°; O11-C12-S13-H17 -71° | 0.00 |
| 2 | O1-C2-C3-C4 147°; C2-C3-C4-O5 -9°; O11-C12-S13-H17 72° | 1.69 |
| 3 | O1-C2-C3-C4 -139°; C2-C3-C4-O5 152°; O11-C12-S13-H17 69° | 1.80 |
| 4 | O1-C2-C3-C4 -130°; C2-C3-C4-O5 -87°; O11-C12-S13-H17 -157° | 3.12 |
| 5 | O1-C2-C3-C4 -138°; C2-C3-C4-O5 -40°; O11-C12-S13-H17 -77° | 3.58 |

17
O=CC1(C=O)c2nonc2O[C@H]1S conformer 1, 0.00 kcal/mol
O -1.796 -1.962 -1.203
C -1.549 -0.878 -0.747
C -0.142 -0.500 -0.288
C 0.822 -1.610 -0.734
O 1.489 -2.246 0.035
C 0.316 0.819 -0.814
N 0.390 1.491 -1.917
O 1.034 2.659 -1.551
N 1.354 2.688 -0.185
C 0.904 1.549 0.230
O 0.893 0.928 1.412
C -0.000 -0.218 1.249
S -1.603 0.123 2.002
H -2.311 -0.089 -0.663
H 0.862 -1.764 -1.821
H 0.486 -1.055 1.736
H -1.149 0.064 3.258

17
O=CC1(C=O)c2nonc2O[C@H]1S conformer 2, 1.69 kcal/mol
O 0.444 0.371 2.370
C 0.912 0.725 1.320
C 0.232 0.487 -0.028
C 0.534 1.618 -1.000
O 1.088 2.632 -0.672
C 0.666 -0.858 -0.521
N 1.712 -1.472 -0.974
O 1.297 -2.783 -1.102
N -0.040 -2.963 -0.714
C -0.391 -1.770 -0.358
O -1.519 -1.238 0.119
C -1.322 0.214 -0.007
S -2.343 1.123 1.125
H 1.897 1.205 1.249
H 0.199 1.443 -2.037
H -1.702 0.481 -0.997
H -1.664 0.785 2.227

17
O=CC1(C=O)c2nonc2O[C@H]1S conformer 3, 1.80 kcal/mol
O -2.422 0.098 -1.336
C -1.589 -0.687 -0.974
C -0.235 -0.277 -0.401
C 0.866 -1.188 -0.944
O 2.013 -0.854 -1.070
C -0.190 -0.426 1.091
N -0.402 -1.297 2.023
O -0.013 -0.645 3.179
N 0.450 0.655 2.928
C 0.338 0.754 1.643
O 0.623 1.712 0.760
C -0.006 1.271 -0.497
S 0.830 1.935 -1.915
H -1.759 -1.775 -1.021
H 0.540 -2.219 -1.164
H -1.000 1.719 -0.529
H 1.953 1.223 -1.774

17
O=CC1(C=O)c2nonc2O[C@H]1S conformer 4, 3.12 kcal/mol
O -2.027 -0.215 -1.537
C -1.213 0.591 -1.187
C -0.294 0.370 0.036
C -0.384 1.614 0.901
O 0.330 2.566 0.712
C -0.576 -0.916 0.720
N -1.463 -1.492 1.466
O -0.963 -2.769 1.652
N 0.261 -2.964 0.999
C 0.460 -1.816 0.441
O 1.440 -1.323 -0.332
C 1.206 0.110 -0.397
S 1.690 0.608 -2.063
H -1.061 1.550 -1.701
H -1.159 1.606 1.683
H 1.862 0.596 0.321
H 1.892 1.885 -1.715